# Electron affinities of radicals (calculated, gas phase, 298.15 K, from a machine-learned potential, ±2 kJ/mol)

radical: anion | electron affinity (kJ/mol)
CC(C)CN(C)C(=O)[CH]Cl: CC(C)CN(C)C(=O)[CH-]Cl | 173.7